Conformers (computed, isolated molecules, atoms numbered as in the SMILES, hydrogens last, ±0.4 kJ/mol):

**FC(F)(F)O/C(=C/[C@@H]1CSCC[C@H]1S)C1CCCCC1**

conformer: shape | ΔE (kJ/mol)
1: F1-C2-O5-C6 169°; C2-O5-C6-C7 81°; C6-C7-C8-C9 -116°; C12-C13-S14-H30 -43°; O5-C6-C15-C16 170°; C7 on C8 equatorial; S14 on C13 equatorial; C6 on C15 equatorial | 0.0
2: F1-C2-O5-C6 169°; C2-O5-C6-C7 81°; C6-C7-C8-C9 -106°; C12-C13-S14-H30 57°; O5-C6-C15-C16 169°; C7 on C8 equatorial; S14 on C13 equatorial; C6 on C15 equatorial | 0.9
3: F1-C2-O5-C6 -179°; C2-O5-C6-C7 -2°; C6-C7-C8-C9 -131°; C12-C13-S14-H30 -66°; O5-C6-C15-C16 -65° | 6.6
4: F1-C2-O5-C6 60°; C2-O5-C6-C7 2°; C6-C7-C8-C9 -155°; C12-C13-S14-H30 -57°; O5-C6-C15-C16 -59° | 15.7
5: F1-C2-O5-C6 177°; C2-O5-C6-C7 6°; C6-C7-C8-C9 -152°; C12-C13-S14-H30 63°; O5-C6-C15-C16 -68° | 16.4

**FC(F)(F)O/C(=C\[C@@H]1CSCC[C@H]1S)C1CCCCC1**

1: F1-C2-O5-C6 60°; C2-O5-C6-C7 -99°; C6-C7-C8-C9 -123°; C12-C13-S14-H30 -168°; O5-C6-C15-C16 44°; C7 on C8 axial; S14 on C13 axial; C6 on C15 axial | 0.0
2: F1-C2-O5-C6 -174°; C2-O5-C6-C7 101°; C6-C7-C8-C9 -130°; C12-C13-S14-H30 -60°; O5-C6-C15-C16 -169°; C7 on C8 axial; S14 on C13 axial; C6 on C15 axial | 3.2
3: F1-C2-O5-C6 -179°; C2-O5-C6-C7 96°; C6-C7-C8-C9 -115°; C12-C13-S14-H30 -62°; O5-C6-C15-C16 180° | 11.7
4: F1-C2-O5-C6 51°; C2-O5-C6-C7 -107°; C6-C7-C8-C9 -130°; C12-C13-S14-H30 62°; O5-C6-C15-C16 126°; C7 on C8 axial; S14 on C13 axial; C6 on C15 axial | 14.8
5: F1-C2-O5-C6 65°; C2-O5-C6-C7 100°; C6-C7-C8-C9 -114°; C12-C13-S14-H30 175°; O5-C6-C15-C16 -54° | 17.2

**OCCc1cccc(OCc2cscn2)c1**

1: H17-O1-C2-C3 -56°; O1-C2-C3-C4 62°; C2-C3-C4-C5 -92°; C7-C8-O9-C10 0°; C8-O9-C10-C11 75° | 0.0
2: H17-O1-C2-C3 -57°; O1-C2-C3-C4 62°; C2-C3-C4-C5 82°; C7-C8-O9-C10 2°; C8-O9-C10-C11 178° | 0.0
3: H17-O1-C2-C3 56°; O1-C2-C3-C4 -62°; C2-C3-C4-C5 97°; C7-C8-O9-C10 -179°; C8-O9-C10-C11 179° | 0.1
4: H17-O1-C2-C3 65°; O1-C2-C3-C4 177°; C2-C3-C4-C5 101°; C7-C8-O9-C10 -178°; C8-O9-C10-C11 70° | 4.2
5: H17-O1-C2-C3 180°; O1-C2-C3-C4 180°; C2-C3-C4-C5 86°; C7-C8-O9-C10 -1°; C8-O9-C10-C11 -179° | 5.3

**CP(C)[C@@](N)(C#N)Cc1ccco1**

1: C1-P2-C4-N5 -70°; P2-C4-N5-H20 -62°; P2-C4-C8-C9 170°; C4-C8-C9-C10 83° | 0.0
2: C1-P2-C4-N5 -64°; P2-C4-N5-H20 76°; P2-C4-C8-C9 -178°; C4-C8-C9-C10 97° | 0.3
3: C1-P2-C4-N5 -75°; P2-C4-N5-H20 63°; P2-C4-C8-C9 55°; C4-C8-C9-C10 85° | 2.4
4: C1-P2-C4-N5 -180°; P2-C4-N5-H20 -177°; P2-C4-C8-C9 -175°; C4-C8-C9-C10 101° | 5.7
5: C1-P2-C4-N5 -47°; P2-C4-N5-H20 -176°; P2-C4-C8-C9 -51°; C4-C8-C9-C10 -78° | 8.7

**CC#CC[C@@H](CN)Oc1ccccc1**

1: C3-C4-C5-C6 71°; C4-C5-C6-N7 -175°; C5-C6-N7-H23 -64°; C4-C5-O8-C9 80°; C5-O8-C9-C10 0° | 0.0
2: C3-C4-C5-C6 74°; C4-C5-C6-N7 61°; C5-C6-N7-H23 67°; C4-C5-O8-C9 77°; C5-O8-C9-C10 2° | 0.8
3: C3-C4-C5-C6 56°; C4-C5-C6-N7 53°; C5-C6-N7-H23 -67°; C4-C5-O8-C9 158°; C5-O8-C9-C10 -3° | 3.2
4: C3-C4-C5-C6 66°; C4-C5-C6-N7 -178°; C5-C6-N7-H23 175°; C4-C5-O8-C9 101°; C5-O8-C9-C10 -130° | 4.5
5: C3-C4-C5-C6 -56°; C4-C5-C6-N7 -176°; C5-C6-N7-H23 61°; C4-C5-O8-C9 76°; C5-O8-C9-C10 -175° | 5.6

**N#Cc1ccc(/C=C/COO)cc1**

1: C5-C6-C7-C8 167°; C7-C8-C9-O10 114°; C8-C9-O10-O11 -72°; C9-O10-O11-H20 98° | 0.0
2: C5-C6-C7-C8 173°; C7-C8-C9-O10 126°; C8-C9-O10-O11 -65°; C9-O10-O11-H20 -122° | 1.7
3: C5-C6-C7-C8 -12°; C7-C8-C9-O10 -120°; C8-C9-O10-O11 -171°; C9-O10-O11-H20 -118° | 3.1
4: C5-C6-C7-C8 168°; C7-C8-C9-O10 115°; C8-C9-O10-O11 71°; C9-O10-O11-H20 -122° | 3.5
5: C5-C6-C7-C8 164°; C7-C8-C9-O10 -5°; C8-C9-O10-O11 175°; C9-O10-O11-H20 114° | 5.0